**Heats of reaction (computed, isolated molecules, 298.15 K, from a machine-learned potential, ±0.6 kcal/mol)**

reaction: type, heat of reaction (kcal/mol), ΔG (kcal/mol)
CCCC(=O)OC(C)=O + ClCl (chlorine) → CCC(Cl)C(=O)OC(C)=O + Cl (hydrogen chloride): chlorination of a saturated carbon, -26.5, -26.1
CCCC(=O)OC(C)=O + ClCl (chlorine) → CC(=O)OC(=O)CC(C)Cl + Cl (hydrogen chloride): chlorination of a saturated carbon, -31.0, -30.2
CCCC(=O)OC(C)=O + C (methane) → CC(=O)OC=O + CCCC (butane): exchange of groups with methane, 7.6, 5.3
CCCC(=O)OC(C)=O + O (water) → CC(=O)O (acetic acid) + CCCC(=O)O: hydrolysis of the C(=O)-O bond, -10.7, -12.1
CCCC(=O)OC(C)=O + C (methane) → CC(=O)OC(C)=O (acetic anhydride) + CCC (propane): exchange of groups with methane, 2.9, 0.7
C#CCC(=O)OC(C)C + ClCl (chlorine) → C#CCC(=O)OC(C)CCl + Cl (hydrogen chloride): chlorination of a saturated carbon, -27.0, -26.4
C#CCC(=O)OC(C)C + [H][H] (hydrogen) → C=CCC(=O)OC(C)C: hydrogenation of the C#C bond to C=C, -42.3, -33.5
C#CCC(=O)OC(C)C + O (water) → C#CCC(=O)O (carboxymethylacetylene) + CC(C)O (2-propanol): hydrolysis of the C(=O)-O bond, 4.7, 3.1
C#CCC(=O)OC(C)C + ClCl (chlorine) → C#CC(Cl)C(=O)OC(C)C + Cl (hydrogen chloride): chlorination of a saturated carbon, -22.8, -22.3
C#CCC(=O)OC(C)C + C (methane) → C#CC (propyne) + CC(=O)OC(C)C: exchange of groups with methane, -1.4, -3.1
C#CCC(=O)OC(C)C + C (methane) → C#CCC(=O)OCC + CC (ethane): exchange of groups with methane, 6.5, 5.3